## Computed conformers of C=CC#CCC#CC (isolated molecules, atoms numbered as in the SMILES, hydrogens last, ±0.4 kJ/mol)

conformer: shape | relative energy (kJ/mol)
1: differs in other angles | 0.00
2: differs in other angles | 0.01

16
C=CC#CCC#CC conformer 1, 0.00 kJ/mol
C -2.076 1.124 -2.819
C -2.415 1.471 -1.572
C -1.672 1.087 -0.417
C -1.054 0.770 0.572
C -0.298 0.378 1.764
C 0.874 -0.445 1.449
C 1.835 -1.121 1.187
C 2.998 -1.941 0.859
H -1.199 0.524 -3.014
H -2.674 1.442 -3.659
H -3.298 2.074 -1.402
H -0.955 -0.170 2.441
H 0.020 1.275 2.298
H 2.825 -2.981 1.126
H 3.209 -1.894 -0.208
H 3.879 -1.593 1.395

16
C=CC#CCC#CC conformer 2, 0.01 kJ/mol
C 2.319 1.295 3.306
C 1.735 1.453 2.113
C 0.973 0.438 1.463
C 0.320 -0.398 0.884
C -0.467 -1.429 0.205
C -0.993 -0.992 -1.092
C -1.432 -0.644 -2.158
C -1.961 -0.219 -3.450
H 2.239 0.366 3.850
H 2.883 2.101 3.751
H 1.828 2.395 1.587
H 0.153 -2.317 0.064
H -1.295 -1.729 0.849
H -1.413 0.643 -3.825
H -3.011 0.056 -3.365
H -1.878 -1.020 -4.182